Conformers (calculated, isolated molecules, atoms numbered as in the SMILES, hydrogens last, ±0.1 kcal/mol):

CC(C)[C@@]1(S(N)(=O)=O)CCN[C@H]1C(=O)Nc1ccccc1:

{"conformer": "1", "shape": "C1-C2-C4-S5 174°; C2-C4-S5-N6 -47°; C4-S5-N6-H29 -45°; N11-C12-C13-O14 166°; C12-C13-N15-C16 -175°; hydrogen bond N6-H···O14 2.01 Å; hydrogen bond N15-H···N11 2.15 Å", "energy_above_the_lowest_kcal_per_mol": 0.00}
{"conformer": "2", "shape": "C1-C2-C4-S5 -60°; C2-C4-S5-N6 -42°; C4-S5-N6-H29 171°; N11-C12-C13-O14 168°; C12-C13-N15-C16 -177°; hydrogen bond N6-H···O14 2.03 Å; hydrogen bond N15-H···N11 2.15 Å", "energy_above_the_lowest_kcal_per_mol": 1.31}
{"conformer": "3", "shape": "C1-C2-C4-S5 -178°; C2-C4-S5-N6 -179°; C4-S5-N6-H29 -123°; N11-C12-C13-O14 15°; C12-C13-N15-C16 -174°; hydrogen bond N15-H···O8 1.98 Å", "energy_above_the_lowest_kcal_per_mol": 1.37}
{"conformer": "4", "shape": "C1-C2-C4-S5 53°; C2-C4-S5-N6 164°; C4-S5-N6-H29 -110°; N11-C12-C13-O14 23°; C12-C13-N15-C16 -170°; hydrogen bond N15-H···O7 1.97 Å", "energy_above_the_lowest_kcal_per_mol": 1.58}
{"conformer": "5", "shape": "C1-C2-C4-S5 -90°; C2-C4-S5-N6 50°; C4-S5-N6-H29 -112°; N11-C12-C13-O14 22°; C12-C13-N15-C16 -172°; hydrogen bond N11-H···O14 2.10 Å; hydrogen bond N15-H···O7 2.05 Å", "energy_above_the_lowest_kcal_per_mol": 3.02}

CC(C)[C@@]1(S)C[C@@H](C(=O)O)C[C@@]1(O)P(C)C:

{"conformer": "1", "shape": "C1-C2-C4-S5 54°; C2-C4-S5-H24 154°; C6-C7-C8-O9 126°; C7-C8-O10-H28 180°; C11-C12-O13-H31 -68°", "energy_above_the_lowest_kcal_per_mol": 0.00}
{"conformer": "2", "shape": "C1-C2-C4-S5 46°; C2-C4-S5-H24 -54°; C6-C7-C8-O9 111°; C7-C8-O10-H28 179°; C11-C12-O13-H31 -154°", "energy_above_the_lowest_kcal_per_mol": 1.38}
{"conformer": "3", "shape": "C1-C2-C4-S5 -66°; C2-C4-S5-H24 -80°; C6-C7-C8-O9 -27°; C7-C8-O10-H28 177°; C11-C12-O13-H31 30°", "energy_above_the_lowest_kcal_per_mol": 2.58}
{"conformer": "4", "shape": "C1-C2-C4-S5 -171°; C2-C4-S5-H24 -56°; C6-C7-C8-O9 124°; C7-C8-O10-H28 -179°; C11-C12-O13-H31 -154°", "energy_above_the_lowest_kcal_per_mol": 3.79}

CC(C)[C@@]1(S)C[C@H](C(=O)O)C[C@@]1(O)P(C)C:

{"conformer": "1", "shape": "C1-C2-C4-S5 58°; C2-C4-S5-H24 -60°; C6-C7-C8-O9 -125°; C7-C8-O10-H28 179°; C11-C12-O13-H31 -46°", "energy_above_the_lowest_kcal_per_mol": 0.00}
{"conformer": "2", "shape": "C1-C2-C4-S5 -178°; C2-C4-S5-H24 -48°; C6-C7-C8-O9 15°; C7-C8-O10-H28 -178°; C11-C12-O13-H31 -146°", "energy_above_the_lowest_kcal_per_mol": 1.08}
{"conformer": "3", "shape": "C1-C2-C4-S5 58°; C2-C4-S5-H24 156°; C6-C7-C8-O9 122°; C7-C8-O10-H28 -180°; C11-C12-O13-H31 -80°", "energy_above_the_lowest_kcal_per_mol": 1.47}
{"conformer": "4", "shape": "C1-C2-C4-S5 59°; C2-C4-S5-H24 -88°; C6-C7-C8-O9 17°; C7-C8-O10-H28 -178°; C11-C12-O13-H31 175°", "energy_above_the_lowest_kcal_per_mol": 1.53}
{"conformer": "5", "shape": "C1-C2-C4-S5 -175°; C2-C4-S5-H24 -62°; C6-C7-C8-O9 11°; C7-C8-O10-H28 -178°; C11-C12-O13-H31 -146°", "energy_above_the_lowest_kcal_per_mol": 2.55}